Reaction energies, computed (isolated molecules, 298.15 K, ±0.03 eV):

reaction	reaction enthalpy (eV)
C#N + CCC1NC(=O)C1[SiH3] = N#CCC1NC(=O)C1[SiH3] + C	-0.345
CCl + COC1OC1C = COC1OC1CCl + C	-0.112
CC(CCC(=O)O)C(N)=O + CO = COC(=O)CCC(C)C(N)=O + O	-0.228
CC1CCN(S(C)(=O)=O)C1 + COC=O = COC(=O)C1CCN(S(C)(=O)=O)C1 + C	-0.339
CC1([SiH3])CC=CCC1 = C=C(C)[SiH3] + C=CC=C	1.596
CC(C)CC(=O)NC(S)Cl + Cl = CC(C)CC(=O)NCS + ClCl	1.156
COC1(Cl)CCC=C1O + Cl = COC1CCC=C1O + ClCl	1.496
CCc1[nH]c(=O)[nH]c(=O)c1[N+](=O)[O-] + O = CCc1cc(=O)[nH]c(=O)[nH]1 + O[N+](=O)[O-]	0.912
CCC#CCCN + CN = NCCC#CCCN + C	-0.233
CC + O=CNN1CCN(O)CC1 = CC(=O)NN1CCN(O)CC1 + C	-0.378
CCc1cc2oc(C#N)cc2cc1Cl + Cl = CCc1ccc2cc(C#N)oc2c1 + ClCl	1.241
O=P(O)(O)OC1CC=CCC1B(O)O = O=P(O)(O)OC=CB(O)O + C=CC=C	1.540